## Bond dissociation enthalpies, computed (isolated molecules, 298.15 K, machine-learned potential, ±2 kJ/mol)

### COC(=O)N1CCN(O)CC1

{"bond": "C-H", "radicals_formed": "[CH2]OC(=O)N1CCN(O)CC1 + hydrogen atom, [H]", "bond_dissociation_enthalpy_kj_per_mol": 415}
{"bond": "C-O", "radicals_formed": "methoxy radical, C[O] + O=[C]N1CCN(O)CC1", "bond_dissociation_enthalpy_kj_per_mol": 411}
{"bond": "C-N", "radicals_formed": "CO[C]=O + ON1CC[N]CC1", "bond_dissociation_enthalpy_kj_per_mol": 406}
{"bond": "C-H", "radicals_formed": "COC(=O)N1C[CH]N(O)CC1 + hydrogen atom, [H]", "bond_dissociation_enthalpy_kj_per_mol": 405}
{"bond": "C-H", "radicals_formed": "COC(=O)N1[CH]CN(O)CC1 + hydrogen atom, [H]", "bond_dissociation_enthalpy_kj_per_mol": 394}
{"bond": "C-O", "radicals_formed": "methyl radical, [CH3] + [O]C(=O)N1CCN(O)CC1", "bond_dissociation_enthalpy_kj_per_mol": 358}
{"bond": "O-H", "radicals_formed": "COC(=O)N1CCN([O])CC1 + hydrogen atom, [H]", "bond_dissociation_enthalpy_kj_per_mol": 316}
{"bond": "N-O", "radicals_formed": "COC(=O)N1CC[N]CC1 + hydroxyl radical, [OH]", "bond_dissociation_enthalpy_kj_per_mol": 264}

### COC(=O)N1CCN(OC(C)=O)CC1

{"bond": "C-H", "radicals_formed": "[CH2]OC(=O)N1CCN(OC(C)=O)CC1 + hydrogen atom, [H]", "bond_dissociation_enthalpy_kj_per_mol": 415}
{"bond": "C-H", "radicals_formed": "[CH2]C(=O)ON1CCN(C(=O)OC)CC1 + hydrogen atom, [H]", "bond_dissociation_enthalpy_kj_per_mol": 412}
{"bond": "C-O", "radicals_formed": "methoxy radical, C[O] + CC(=O)ON1CCN([C]=O)CC1", "bond_dissociation_enthalpy_kj_per_mol": 411}
{"bond": "C-N", "radicals_formed": "CO[C]=O + CC(=O)ON1CC[N]CC1", "bond_dissociation_enthalpy_kj_per_mol": 408}
{"bond": "C-H", "radicals_formed": "COC(=O)N1C[CH]N(OC(C)=O)CC1 + hydrogen atom, [H]", "bond_dissociation_enthalpy_kj_per_mol": 404}
{"bond": "C-H", "radicals_formed": "COC(=O)N1[CH]CN(OC(C)=O)CC1 + hydrogen atom, [H]", "bond_dissociation_enthalpy_kj_per_mol": 397}
{"bond": "C-C", "radicals_formed": "COC(=O)N1CCN(O[C]=O)CC1 + methyl radical, [CH3]", "bond_dissociation_enthalpy_kj_per_mol": 385}
{"bond": "C-O", "radicals_formed": "methyl radical, [CH3] + CC(=O)ON1CCN(C([O])=O)CC1", "bond_dissociation_enthalpy_kj_per_mol": 358}
{"bond": "C-O", "radicals_formed": "COC(=O)N1CCN([O])CC1 + acetyl radical, C[C]=O", "bond_dissociation_enthalpy_kj_per_mol": 280}
{"bond": "N-O", "radicals_formed": "COC(=O)N1CC[N]CC1 + CC([O])=O", "bond_dissociation_enthalpy_kj_per_mol": 229}